Calculated positions (bohr) and forces (hartree/bohr, ±0.00018), distorted molecules. Atoms in the order of the SMILES, hydrogens last

C=C(Cl)CO/C=C/C(C)C

Energy above the relaxed shape: 0.0103 hartree

atom x y z Fx Fy Fz
C1 6.944 4.579 0.160 -0.0002 0.0000 0.0001
C2 5.754 3.161 1.848 0.0002 0.0000 0.0004
Cl3 6.900 2.803 4.901 -0.0001 0.0000 -0.0002
C4 3.364 1.709 1.449 0.0002 -0.0001 0.0001
O5 2.542 2.082 -1.051 -0.0008 0.0000 -0.0005
C6 0.368 0.872 -1.700 0.0002 0.0001 -0.0006
C7 -1.069 -0.620 -0.264 0.0001 -0.0024 0.0002
C8 -3.434 -1.831 -1.254 -0.0120 0.0132 0.0074
C9 -3.387 -4.643 -1.041 0.0736 -0.0245 -0.0499
C10 -5.742 -0.936 0.228 -0.0021 0.0091 0.0007
H11 6.158 4.747 -1.713 0.0001 0.0000 -0.0002
H12 8.667 5.560 0.628 0.0001 -0.0001 0.0001
H13 1.928 2.354 2.791 0.0000 0.0001 0.0001
H14 3.707 -0.299 1.810 0.0000 0.0000 0.0000
H15 -0.109 1.277 -3.647 0.0001 -0.0002 0.0003
H16 -0.576 -1.017 1.684 0.0001 0.0001 0.0001
H17 -3.665 -1.264 -3.227 0.0001 -0.0021 0.0000
H18 -1.626 -5.377 -2.256 -0.0349 0.0132 0.0242
H19 -2.966 -5.339 0.796 -0.0037 -0.0023 0.0196
H20 -4.940 -5.596 -1.876 -0.0205 -0.0047 -0.0022
H21 -5.941 1.109 0.130 -0.0012 0.0006 0.0007
H22 -7.466 -1.797 -0.504 0.0006 0.0000 0.0000
H23 -5.567 -1.464 2.215 0.0003 0.0001 -0.0005

Bond to hydrogen, length, relaxed length, force on H away from its neighbour:
C1–H11 2.038 2.038 0.0001
C1–H12 2.037 2.037 0.0001
C4–H13 2.069 2.069 0.0001
C4–H14 2.069 2.069 0.0000
C6–H15 2.045 2.045 -0.0003
C7–H16 2.048 2.048 0.0001
C8–H17 2.066 2.066 -0.0006
C9–H18 2.262 2.057 -0.0445
C9–H19 2.009 2.062 0.0179
C9–H20 2.004 2.061 0.0190
C10–H21 2.057 2.057 0.0007
C10–H22 2.061 2.061 -0.0005
C10–H23 2.063 2.063 -0.0005

ClC/C=C/OC[C@H]1CO1

Energy above the relaxed shape: 0.0428 hartree

atom x y z Fx Fy Fz
Cl1 4.804 2.674 -6.375 -0.0083 -0.0010 0.0051
C2 2.481 4.021 -4.277 0.0048 0.0372 0.0203
C3 1.477 2.306 -2.283 0.0723 0.0010 -0.0018
C4 -0.858 1.674 -2.339 -0.0448 -0.0645 0.0352
O5 -2.023 -0.163 -0.893 0.0297 0.0051 0.0207
C6 -0.391 -1.367 1.089 0.0062 0.0510 -0.0630
C7 -2.104 -2.763 2.494 -0.0289 -0.1165 0.0664
C8 -1.370 -3.654 5.264 -0.0254 0.0344 -0.0500
O9 -3.392 -1.855 4.591 0.0084 0.0062 0.0116
H10 3.494 5.576 -3.234 -0.0071 -0.0121 -0.0186
H11 0.934 4.912 -5.404 0.0148 -0.0118 0.0068
H12 2.811 1.407 -0.920 -0.0115 0.0141 -0.0145
H13 -2.196 2.128 -3.653 -0.0266 0.0254 -0.0367
H14 0.288 0.014 2.343 0.0182 0.0283 0.0098
H15 1.167 -2.344 0.135 -0.0072 -0.0043 0.0053
H16 -3.129 -4.254 1.462 0.0007 0.0100 0.0035
H17 0.219 -2.700 6.075 0.0060 0.0007 0.0051
H18 -2.010 -5.392 6.102 -0.0016 -0.0031 -0.0050

Bond to hydrogen, length, relaxed length, force on H away from its neighbour:
C2–H10 2.129 2.050 -0.0213
C2–H11 2.111 2.051 -0.0195
C3–H12 2.108 2.041 -0.0227
C4–H13 1.929 2.045 0.0494
C6–H14 1.985 2.064 0.0321
C6–H15 2.072 2.068 -0.0058
C7–H16 2.083 2.048 -0.0092
C8–H17 2.023 2.046 0.0071
C8–H18 2.033 2.044 0.0011

C#CCC[C@H](Br)[Si](C)(C)C

Energy above the relaxed shape: 0.0133 hartree

atom x y z Fx Fy Fz
C1 7.660 1.426 -1.149 -0.0629 0.0066 -0.0421
C2 5.756 1.619 -2.469 0.0354 -0.0101 0.0281
C3 3.459 1.675 -3.987 -0.0101 0.0145 -0.0149
C4 0.978 1.562 -2.410 0.0385 0.0108 0.0276
C5 0.714 -0.795 -0.825 0.0265 -0.0169 -0.0095
Br6 0.348 -3.796 -3.188 0.0010 0.0092 0.0087
Si7 -1.985 -0.832 1.367 -0.0160 -0.0077 0.0203
C8 -1.484 1.713 3.778 0.0289 0.0222 -0.0403
C9 -2.186 -3.920 3.083 0.0209 0.0005 -0.0054
C10 -4.942 -0.245 -0.401 -0.0250 -0.0188 0.0109
H11 9.225 1.266 -0.014 0.0254 -0.0016 0.0170
H12 3.457 3.513 -5.057 -0.0012 -0.0186 0.0065
H13 3.474 0.102 -5.376 0.0007 0.0098 0.0078
H14 -0.588 1.756 -3.633 -0.0179 0.0062 -0.0118
H15 1.081 3.158 -0.985 -0.0055 -0.0122 -0.0184
H16 2.521 -1.224 0.195 -0.0140 0.0041 -0.0095
H17 -1.456 3.603 2.801 0.0004 -0.0160 0.0075
H18 -2.937 1.841 5.097 -0.0249 -0.0025 0.0261
H19 0.351 1.547 4.704 -0.0023 -0.0019 0.0027
H20 -0.363 -4.322 4.025 -0.0071 0.0022 -0.0029
H21 -2.543 -5.500 1.821 -0.0029 -0.0005 -0.0006
H22 -3.609 -3.837 4.529 -0.0085 -0.0005 0.0063
H23 -6.614 -0.307 0.931 0.0181 0.0005 -0.0129
H24 -5.279 -1.727 -1.841 0.0027 0.0089 0.0064
H25 -4.974 1.573 -1.285 -0.0001 0.0118 -0.0078

Bond to hydrogen, length, relaxed length, force on H away from its neighbour:
C1–H11 1.940 2.006 0.0306
C3–H12 2.127 2.061 -0.0193
C3–H13 2.099 2.060 -0.0125
C4–H14 1.996 2.064 0.0219
C4–H15 2.142 2.068 -0.0216
C5–H16 2.119 2.062 -0.0173
C8–H17 2.128 2.060 -0.0177
C8–H18 1.967 2.061 0.0357
C8–H19 2.062 2.063 -0.0007
C9–H20 2.091 2.062 -0.0079
C9–H21 2.053 2.060 0.0013
C9–H22 2.030 2.062 0.0104
C10–H23 2.139 2.063 -0.0222
C10–H24 2.094 2.060 -0.0111
C10–H25 2.022 2.061 0.0140